Bond dissociation enthalpies of CCc1cc(-c2ccccc2)cc(C)n1 (calculated, gas phase, 298.15 K, ±0.6 kcal/mol):

bond	radicals formed	bond dissociation enthalpy (kcal/mol)
C-C	CCc1c[c]cc(C)n1 + phenyl radical, [c]1ccccc1	117.5
C-H	CCc1[c]c(-c2ccccc2)cc(C)n1 + hydrogen atom, [H]	113.0
C-H	CCc1cc(-c2cc[c]cc2)cc(C)n1 + hydrogen atom, [H]	113.0
C-H	CCc1cc(-c2ccccc2)[c]c(C)n1 + hydrogen atom, [H]	112.9
C-H	CCc1cc(-c2c[c]ccc2)cc(C)n1 + hydrogen atom, [H]	112.7
C-H	CCc1cc(-c2[c]cccc2)cc(C)n1 + hydrogen atom, [H]	112.6
C-H	[CH2]Cc1cc(-c2ccccc2)cc(C)n1 + hydrogen atom, [H]	101.8
C-C	CCc1cc(-c2ccccc2)c[c]n1 + methyl radical, [CH3]	99.7
C-C	ethyl radical, [CH2]C + Cc1cc(-c2ccccc2)c[c]n1	98.8
C-H	[CH2]c1cc(-c2ccccc2)cc(CC)n1 + hydrogen atom, [H]	91.1
C-H	C[CH]c1cc(-c2ccccc2)cc(C)n1 + hydrogen atom, [H]	87.8
C-C	methyl radical, [CH3] + [CH2]c1cc(-c2ccccc2)cc(C)n1	79.1